Electron affinities of radicals (calculated, isolated molecules, 298.15 K, ±0.5 kcal/mol)

radical: anion, electron affinity (kcal/mol)
O=C[C](Cl)CCCO: O=C[C-](Cl)CCCO, 56.7
[O]CC(Cl)c1ccco1: [O-]CC(Cl)c1ccco1, 57.1
[O]CC(Cl)Cc1ccccc1: [O-]CC(Cl)Cc1ccccc1, 58.5
O=C[C](Cl)COc1ccccc1: O=C[C-](Cl)COc1ccccc1, 59.9
[O]CC(Cl)c1ccc(F)cc1: [O-]CC(Cl)c1ccc(F)cc1, 60.1
[O]C(=O)CC(Cl)C1CCC1: O=C([O-])CC(Cl)C1CCC1, 87.0
[O]C(=O)CC(Cl)Cl: O=C([O-])CC(Cl)Cl, 91.6
[O]C(=O)CC(Cl)Cc1ccncc1: O=C([O-])CC(Cl)Cc1ccncc1, 93.7